Reaction thermochemistry (calculated, gas phase, 298.15 K, machine-learned potential, ±0.6 kcal/mol)

reaction: ΔH (kcal/mol) | ΔG (kcal/mol) | log10 K
CSCC(C)OC(C)=O + chlorine, ClCl ⇌ CSCC(C)OC(=O)CCl + hydrogen chloride, Cl: -23.4 | -22.4 | 16.4